# Tree of single atoms of Ca and F, Ca6F6, computed

Start (Å):
F (0.01, -0.05, -0.06); Ca (0.01, 2.41, 0.11); F (0.09, 4.44, 0.02); Ca (0.04, 6.75, 0.01); F (-0.13, 9.01, 0.08); Ca (0.01, 11.24, 0.01); F (-4.84, 4.81, -0.03); Ca (-2.26, 4.11, -0.01); F (2.38, 4.01, 0.02); Ca (4.79, 4.84, -0.07); F (-3.28, 8.81, -0.04); Ca (3.23, 8.83, -0.02)

Relaxed: Ca6F6
Energy released: 306 kcal/mol, ±2%

Heated to 2200 K, 1.5 ps at each temperature: Ca5F6 and Ca